## Calculated bonds broken and formed (isolated molecules, 298.15 K, bond dissociation enthalpies in kJ/mol, machine-learned potential, ±2 kJ/mol)

COC(=O)c1ccc(CC#N)cc1 + C → CC(=O)c1ccc(CC#N)cc1 + CO
Broken: C-O in COC(=O)c1ccc(CC#N)cc1 422, C-H in C 438
Formed: C-C in CC(=O)c1ccc(CC#N)cc1 357, O-H in CO 438
ΔH = 860 - 795 = 65 kJ/mol